Bond dissociation enthalpies (computed, gas phase, 298.15 K, some bonds left out, from a machine-learned potential, ±2 kJ/mol)

**CSCNC(=O)CCF**

{"bond": "C-S", "radicals_formed": "[CH3] + O=C(CCF)NC[S]", "bond_dissociation_enthalpy_kj_per_mol": 317}
{"bond": "C-S", "radicals_formed": "C[S] + [CH2]NC(=O)CCF", "bond_dissociation_enthalpy_kj_per_mol": 284}
{"bond": "C-N", "radicals_formed": "[CH2]SC + [NH]C(=O)CCF", "bond_dissociation_enthalpy_kj_per_mol": 378}
{"bond": "C-N", "radicals_formed": "CSC[NH] + O=[C]CCF", "bond_dissociation_enthalpy_kj_per_mol": 413}
{"bond": "C-C", "radicals_formed": "CSCN[C]=O + [CH2]CF", "bond_dissociation_enthalpy_kj_per_mol": 374}
{"bond": "C-C", "radicals_formed": "[CH2]C(=O)NCSC + [CH2]F", "bond_dissociation_enthalpy_kj_per_mol": 373}
{"bond": "C-F", "radicals_formed": "[CH2]CC(=O)NCSC + [F]", "bond_dissociation_enthalpy_kj_per_mol": 476}
{"bond": "C-H", "radicals_formed": "[CH2]SCNC(=O)CCF + [H]", "bond_dissociation_enthalpy_kj_per_mol": 398}
{"bond": "C-H", "radicals_formed": "CS[CH]NC(=O)CCF + [H]", "bond_dissociation_enthalpy_kj_per_mol": 386}
{"bond": "N-H", "radicals_formed": "CSC[N]C(=O)CCF + [H]", "bond_dissociation_enthalpy_kj_per_mol": 451}
{"bond": "C-H", "radicals_formed": "CSCNC(=O)[CH]CF + [H]", "bond_dissociation_enthalpy_kj_per_mol": 405}
{"bond": "C-H", "radicals_formed": "CSCNC(=O)C[CH]F + [H]", "bond_dissociation_enthalpy_kj_per_mol": 420}

**NC(CC=O)CC1CC1**

{"bond": "C-N", "radicals_formed": "[NH2] + O=CC[CH]CC1CC1", "bond_dissociation_enthalpy_kj_per_mol": 364}
{"bond": "C-C", "radicals_formed": "N[CH]CC1CC1 + [CH2]C=O", "bond_dissociation_enthalpy_kj_per_mol": 320}
{"bond": "C-C", "radicals_formed": "[CH2]C(N)CC1CC1 + [CH]=O", "bond_dissociation_enthalpy_kj_per_mol": 356}
{"bond": "C-C", "radicals_formed": "N[CH]CC=O + [CH2]C1CC1", "bond_dissociation_enthalpy_kj_per_mol": 333}
{"bond": "C-C", "radicals_formed": "[CH2]C(N)CC=O + [CH]1CC1", "bond_dissociation_enthalpy_kj_per_mol": 413}
{"bond": "N-H", "radicals_formed": "[NH]C(CC=O)CC1CC1 + [H]", "bond_dissociation_enthalpy_kj_per_mol": 422}
{"bond": "C-H", "radicals_formed": "N[C](CC=O)CC1CC1 + [H]", "bond_dissociation_enthalpy_kj_per_mol": 377}
{"bond": "C-H", "radicals_formed": "NC([CH]C=O)CC1CC1 + [H]", "bond_dissociation_enthalpy_kj_per_mol": 383}
{"bond": "C-H", "radicals_formed": "NC(C[C]=O)CC1CC1 + [H]", "bond_dissociation_enthalpy_kj_per_mol": 375}
{"bond": "C-H", "radicals_formed": "NC([CH]C1CC1)CC=O + [H]", "bond_dissociation_enthalpy_kj_per_mol": 412}
{"bond": "C-H", "radicals_formed": "NC(CC=O)C[C]1CC1 + [H]", "bond_dissociation_enthalpy_kj_per_mol": 441}
{"bond": "C-H", "radicals_formed": "NC(CC=O)CC1[CH]C1 + [H]", "bond_dissociation_enthalpy_kj_per_mol": 452}

**CC(C)C1CCNO1**

{"bond": "C-C", "radicals_formed": "C[CH]C + [CH]1CCNO1", "bond_dissociation_enthalpy_kj_per_mol": 358}
{"bond": "C-H", "radicals_formed": "[CH2]C(C)C1CCNO1 + [H]", "bond_dissociation_enthalpy_kj_per_mol": 426}
{"bond": "C-H", "radicals_formed": "C[C](C)C1CCNO1 + [H]", "bond_dissociation_enthalpy_kj_per_mol": 408}
{"bond": "C-H", "radicals_formed": "CC(C)[C]1CCNO1 + [H]", "bond_dissociation_enthalpy_kj_per_mol": 393}
{"bond": "C-H", "radicals_formed": "CC(C)C1[CH]CNO1 + [H]", "bond_dissociation_enthalpy_kj_per_mol": 414}
{"bond": "C-H", "radicals_formed": "CC(C)C1C[CH]NO1 + [H]", "bond_dissociation_enthalpy_kj_per_mol": 397}
{"bond": "N-H", "radicals_formed": "CC(C)C1CC[N]O1 + [H]", "bond_dissociation_enthalpy_kj_per_mol": 326}

**N=C(CC(N)=O)C(N)=O**

{"bond": "C-C", "radicals_formed": "N=[C]C(N)=O + [CH2]C(N)=O", "bond_dissociation_enthalpy_kj_per_mol": 389}
{"bond": "C-C", "radicals_formed": "[CH2]C(=N)C(N)=O + N[C]=O", "bond_dissociation_enthalpy_kj_per_mol": 333}
{"bond": "C-N", "radicals_formed": "N=C(C[C]=O)C(N)=O + [NH2]", "bond_dissociation_enthalpy_kj_per_mol": 430}
{"bond": "C-C", "radicals_formed": "N=[C]CC(N)=O + N[C]=O", "bond_dissociation_enthalpy_kj_per_mol": 370}
{"bond": "C-N", "radicals_formed": "N=C([C]=O)CC(N)=O + [NH2]", "bond_dissociation_enthalpy_kj_per_mol": 451}
{"bond": "N-H", "radicals_formed": "[N]=C(CC(N)=O)C(N)=O + [H]", "bond_dissociation_enthalpy_kj_per_mol": 393}
{"bond": "C-H", "radicals_formed": "N=C([CH]C(N)=O)C(N)=O + [H]", "bond_dissociation_enthalpy_kj_per_mol": 373}
{"bond": "N-H", "radicals_formed": "[NH]C(=O)CC(=N)C(N)=O + [H]", "bond_dissociation_enthalpy_kj_per_mol": 480}
{"bond": "N-H", "radicals_formed": "[NH]C(=O)C(=N)CC(N)=O + [H]", "bond_dissociation_enthalpy_kj_per_mol": 491}

**CC(=O)C(C)=CC(N)=O**

{"bond": "C-C", "radicals_formed": "[CH3] + CC([C]=O)=CC(N)=O", "bond_dissociation_enthalpy_kj_per_mol": 338}
{"bond": "C-C", "radicals_formed": "C[C]=O + C[C]=CC(N)=O", "bond_dissociation_enthalpy_kj_per_mol": 377}
{"bond": "C-C", "radicals_formed": "CC(=O)[C]=CC(N)=O + [CH3]", "bond_dissociation_enthalpy_kj_per_mol": 404}
{"bond": "C-C", "radicals_formed": "[CH]=C(C)C(C)=O + N[C]=O", "bond_dissociation_enthalpy_kj_per_mol": 402}
{"bond": "C-N", "radicals_formed": "CC(=O)C(C)=C[C]=O + [NH2]", "bond_dissociation_enthalpy_kj_per_mol": 372}
{"bond": "C-H", "radicals_formed": "[CH2]C(=O)C(C)=CC(N)=O + [H]", "bond_dissociation_enthalpy_kj_per_mol": 401}
{"bond": "C-H", "radicals_formed": "[CH2]C(=CC(N)=O)C(C)=O + [H]", "bond_dissociation_enthalpy_kj_per_mol": 358}
{"bond": "C-H", "radicals_formed": "CC(=O)C(C)=[C]C(N)=O + [H]", "bond_dissociation_enthalpy_kj_per_mol": 449}
{"bond": "N-H", "radicals_formed": "CC(=O)C(C)=CC([NH])=O + [H]", "bond_dissociation_enthalpy_kj_per_mol": 465}

**CCCSCC=O**

{"bond": "C-C", "radicals_formed": "[CH3] + [CH2]CSCC=O", "bond_dissociation_enthalpy_kj_per_mol": 371}
{"bond": "C-C", "radicals_formed": "[CH2]C + [CH2]SCC=O", "bond_dissociation_enthalpy_kj_per_mol": 346}
{"bond": "C-S", "radicals_formed": "[CH2]CC + O=CC[S]", "bond_dissociation_enthalpy_kj_per_mol": 316}
{"bond": "C-S", "radicals_formed": "CCC[S] + [CH2]C=O", "bond_dissociation_enthalpy_kj_per_mol": 281}
{"bond": "C-C", "radicals_formed": "[CH2]SCCC + [CH]=O", "bond_dissociation_enthalpy_kj_per_mol": 319}
{"bond": "C-H", "radicals_formed": "[CH2]CCSCC=O + [H]", "bond_dissociation_enthalpy_kj_per_mol": 425}
{"bond": "C-H", "radicals_formed": "C[CH]CSCC=O + [H]", "bond_dissociation_enthalpy_kj_per_mol": 407}
{"bond": "C-H", "radicals_formed": "CC[CH]SCC=O + [H]", "bond_dissociation_enthalpy_kj_per_mol": 394}
{"bond": "C-H", "radicals_formed": "CCCS[CH]C=O + [H]", "bond_dissociation_enthalpy_kj_per_mol": 352}
{"bond": "C-H", "radicals_formed": "CCCSC[C]=O + [H]", "bond_dissociation_enthalpy_kj_per_mol": 379}

**CC1(C)CSC2NCC21**

{"bond": "C-C", "radicals_formed": "[CH3] + C[C]1CSC2NCC12", "bond_dissociation_enthalpy_kj_per_mol": 367}
{"bond": "C-H", "radicals_formed": "[CH2]C1(C)CSC2NCC21 + [H]", "bond_dissociation_enthalpy_kj_per_mol": 426}
{"bond": "C-H", "radicals_formed": "CC1(C)[CH]SC2NCC21 + [H]", "bond_dissociation_enthalpy_kj_per_mol": 386}
{"bond": "C-H", "radicals_formed": "CC1(C)CS[C]2NCC21 + [H]", "bond_dissociation_enthalpy_kj_per_mol": 405}
{"bond": "N-H", "radicals_formed": "CC1(C)CSC2[N]CC21 + [H]", "bond_dissociation_enthalpy_kj_per_mol": 398}
{"bond": "C-H", "radicals_formed": "CC1(C)CSC2N[CH]C21 + [H]", "bond_dissociation_enthalpy_kj_per_mol": 395}
{"bond": "C-H", "radicals_formed": "CC1(C)CSC2NC[C]21 + [H]", "bond_dissociation_enthalpy_kj_per_mol": 433}

**CP(C)CC#N**

{"bond": "C-P", "radicals_formed": "[CH3] + C[P]CC#N", "bond_dissociation_enthalpy_kj_per_mol": 319}
{"bond": "C-P", "radicals_formed": "C[P]C + [CH2]C#N", "bond_dissociation_enthalpy_kj_per_mol": 287}
{"bond": "C-C", "radicals_formed": "[CH2]P(C)C + [C]#N", "bond_dissociation_enthalpy_kj_per_mol": 493}
{"bond": "C-H", "radicals_formed": "[CH2]P(C)CC#N + [H]", "bond_dissociation_enthalpy_kj_per_mol": 414}
{"bond": "C-H", "radicals_formed": "CP(C)[CH]C#N + [H]", "bond_dissociation_enthalpy_kj_per_mol": 378}